## Calculated conformers (isolated molecules, atoms numbered as in the SMILES, hydrogens last, ±0.4 kJ/mol)

### C/N=C(/S)C[C@@H]1CO1

| conformer | shape | energy above the lowest (kJ/mol) |
| --- | --- | --- |
| 1 | N2-C3-S4-H12 3°; N2-C3-C5-C6 -81°; C3-C5-C6-C7 -92° | 0.00 |
| 2 | N2-C3-S4-H12 -4°; N2-C3-C5-C6 94°; C3-C5-C6-C7 -103° | 3.31 |
| 3 | N2-C3-S4-H12 -174°; N2-C3-C5-C6 117°; C3-C5-C6-C7 153° | 4.15 |
| 4 | N2-C3-S4-H12 164°; N2-C3-C5-C6 -97°; C3-C5-C6-C7 12° | 5.47 |
| 5 | N2-C3-S4-H12 1°; N2-C3-C5-C6 89°; C3-C5-C6-C7 150° | 6.36 |

### C/N=C(/S)CC=O

| conformer | shape | energy above the lowest (kJ/mol) |
| --- | --- | --- |
| 1 | N2-C3-S4-H11 4°; N2-C3-C5-C6 -78°; C3-C5-C6-O7 123° | 0.00 |
| 2 | N2-C3-S4-H11 2°; N2-C3-C5-C6 -71°; C3-C5-C6-O7 5° | 1.76 |
| 3 | N2-C3-S4-H11 -178°; N2-C3-C5-C6 112°; C3-C5-C6-O7 114° | 6.84 |
| 4 | N2-C3-S4-H11 171°; N2-C3-C5-C6 88°; C3-C5-C6-O7 -125° | 8.03 |
| 5 | N2-C3-S4-H11 179°; N2-C3-C5-C6 -84°; C3-C5-C6-O7 9° | 10.78 |